## Conformers of C/C=C/C=C/C=C\[N+](=O)[O-] (calculated, gas phase, atoms numbered as in the SMILES, hydrogens last, ±0.1 kcal/mol)

{"conformer": "1", "shape": "C2-C3-C4-C5 -180°; C4-C5-C6-C7 -179°; C6-C7-N8-O9 177°", "relative_energy_kcal_per_mol": 0.00}
{"conformer": "2", "shape": "C2-C3-C4-C5 -22°; C4-C5-C6-C7 -179°; C6-C7-N8-O9 179°", "relative_energy_kcal_per_mol": 3.09}
{"conformer": "3", "shape": "C2-C3-C4-C5 -179°; C4-C5-C6-C7 13°; C6-C7-N8-O9 -178°", "relative_energy_kcal_per_mol": 6.04}